Bonds broken and formed, computed (gas phase, 298.15 K, bond dissociation enthalpies in kJ/mol, from a machine-learned potential, ±2 kJ/mol)

C#Cc1ccccc1S + BrBr (bromine) -> Sc1ccccc1Br + C#CBr (bromoacetylene): ΔH 40 kJ/mol
  broken: C-C in C#Cc1ccccc1S 590, Br-Br in BrBr (bromine) 192
  formed: C-Br in Sc1ccccc1Br 343, C-Br in C#CBr (bromoacetylene) 399